# Bonds broken and formed, calculated (gas phase, 298.15 K, bond dissociation enthalpies in kJ/mol, machine-learned potential, ±2 kJ/mol)

COC(=O)c1ccncc1Br + O (water) → COC(=O)c1ccncc1O + Br (hydrogen bromide): ΔH -35 kJ/mol
  broken: C-Br in COC(=O)c1ccncc1Br 327, O-H in O (water) 496
  formed: C-O in COC(=O)c1ccncc1O 493, Br-H in Br (hydrogen bromide) 365

NCCC=CCC(=O)O + OO (hydrogen peroxide) → NCCC=CO + O=C(O)CO: ΔH -230 kJ/mol
  broken: C-C in NCCC=CCC(=O)O 413, O-O in OO (hydrogen peroxide) 210
  formed: C-O in NCCC=CO 474, C-O in O=C(O)CO 379

Nc1ncc(O)cn1 + N (ammonia) → NN (hydrazine) + Oc1cncnc1: ΔH 174 kJ/mol
  broken: N-C in Nc1ncc(O)cn1 460, N-H in N (ammonia) 449
  formed: N-N in NN (hydrazine) 274, C-H in Oc1cncnc1 461